Computed conformers (gas phase, atoms numbered as in the SMILES, hydrogens last, ±0.4 kJ/mol)

COC(=O)COCOCc1ccc(Cl)cc1:

{"conformer": "1", "shape": "C1-O2-C3-O4 0°; O2-C3-C5-O6 -36°; C3-C5-O6-C7 -82°; C5-O6-C7-O8 66°; O6-C7-O8-C9 73°", "relative_energy_kj_per_mol": 0.0}
{"conformer": "2", "shape": "C1-O2-C3-O4 -1°; O2-C3-C5-O6 162°; C3-C5-O6-C7 -91°; C5-O6-C7-O8 65°; O6-C7-O8-C9 71°", "relative_energy_kj_per_mol": 1.7}
{"conformer": "3", "shape": "C1-O2-C3-O4 0°; O2-C3-C5-O6 158°; C3-C5-O6-C7 -87°; C5-O6-C7-O8 63°; O6-C7-O8-C9 73°", "relative_energy_kj_per_mol": 1.8}
{"conformer": "4", "shape": "C1-O2-C3-O4 0°; O2-C3-C5-O6 175°; C3-C5-O6-C7 76°; C5-O6-C7-O8 68°; O6-C7-O8-C9 68°", "relative_energy_kj_per_mol": 5.5}
{"conformer": "5", "shape": "C1-O2-C3-O4 -1°; O2-C3-C5-O6 180°; C3-C5-O6-C7 71°; C5-O6-C7-O8 65°; O6-C7-O8-C9 -146°", "relative_energy_kj_per_mol": 5.6}

C#Cc1ccc2ccc(C3CC3)nc2c1:

{"conformer": "1", "shape": "C8-C9-C10-C11 145°", "relative_energy_kj_per_mol": 0.0}
{"conformer": "2", "shape": "C8-C9-C10-C11 -35°", "relative_energy_kj_per_mol": 6.3}

C=COC[C@@]1(C(N)=O)SO[C@@H]2CCCOCC[C@@H]21:

{"conformer": "1", "shape": "C1-C2-O3-C4 0°; C2-O3-C4-C5 179°; O3-C4-C5-C6 -72°; C4-C5-C6-N7 164°; C5-C6-N7-H24 -175°; hydrogen bond N7-H···O10 2.11 Å", "relative_energy_kj_per_mol": 0.0}
{"conformer": "2", "shape": "C1-C2-O3-C4 -1°; C2-O3-C4-C5 -178°; O3-C4-C5-C6 77°; C4-C5-C6-N7 178°; C5-C6-N7-H24 -18°; hydrogen bond N7-H···O10 2.10 Å", "relative_energy_kj_per_mol": 6.8}
{"conformer": "3", "shape": "C1-C2-O3-C4 176°; C2-O3-C4-C5 -99°; O3-C4-C5-C6 86°; C4-C5-C6-N7 178°; C5-C6-N7-H24 -170°; hydrogen bond N7-H···O10 2.07 Å", "relative_energy_kj_per_mol": 9.0}

C=COC[C@@]1(C(N)=O)SO[C@@H]2CCCOCC[C@H]21:

{"conformer": "1", "shape": "C1-C2-O3-C4 0°; C2-O3-C4-C5 -178°; O3-C4-C5-C6 -70°; C4-C5-C6-N7 137°; C5-C6-N7-H24 179°", "relative_energy_kj_per_mol": 0.0}
{"conformer": "2", "shape": "C1-C2-O3-C4 0°; C2-O3-C4-C5 180°; O3-C4-C5-C6 -72°; C4-C5-C6-N7 158°; C5-C6-N7-H24 -179°; hydrogen bond N7-H···O10 2.20 Å", "relative_energy_kj_per_mol": 0.6}
{"conformer": "3", "shape": "C1-C2-O3-C4 177°; C2-O3-C4-C5 -177°; O3-C4-C5-C6 -71°; C4-C5-C6-N7 40°; C5-C6-N7-H24 170°", "relative_energy_kj_per_mol": 3.4}
{"conformer": "4", "shape": "C1-C2-O3-C4 -162°; C2-O3-C4-C5 -122°; O3-C4-C5-C6 69°; C4-C5-C6-N7 -174°; C5-C6-N7-H24 -168°; hydrogen bond N7-H···O10 2.08 Å", "relative_energy_kj_per_mol": 4.5}
{"conformer": "5", "shape": "C1-C2-O3-C4 1°; C2-O3-C4-C5 -179°; O3-C4-C5-C6 -168°; C4-C5-C6-N7 173°; C5-C6-N7-H24 -173°; hydrogen bond N7-H···O10 2.05 Å", "relative_energy_kj_per_mol": 5.8}

C=COC[C@@]1(C(N)=O)SO[C@H]2CCCOCC[C@@H]21:

{"conformer": "1", "shape": "C1-C2-O3-C4 0°; C2-O3-C4-C5 -179°; O3-C4-C5-C6 -61°; C4-C5-C6-N7 141°; C5-C6-N7-H24 8°", "relative_energy_kj_per_mol": 0.0}
{"conformer": "2", "shape": "C1-C2-O3-C4 0°; C2-O3-C4-C5 179°; O3-C4-C5-C6 -73°; C4-C5-C6-N7 162°; C5-C6-N7-H24 -176°; hydrogen bond N7-H···O10 2.08 Å", "relative_energy_kj_per_mol": 0.1}
{"conformer": "3", "shape": "C1-C2-O3-C4 1°; C2-O3-C4-C5 180°; O3-C4-C5-C6 178°; C4-C5-C6-N7 146°; C5-C6-N7-H24 4°", "relative_energy_kj_per_mol": 3.7}
{"conformer": "4", "shape": "C1-C2-O3-C4 0°; C2-O3-C4-C5 179°; O3-C4-C5-C6 -65°; C4-C5-C6-N7 142°; C5-C6-N7-H24 -14°", "relative_energy_kj_per_mol": 7.4}
{"conformer": "5", "shape": "C1-C2-O3-C4 -1°; C2-O3-C4-C5 -178°; O3-C4-C5-C6 -56°; C4-C5-C6-N7 105°; C5-C6-N7-H24 -23°", "relative_energy_kj_per_mol": 9.5}

C=COC[C@@]1(C(N)=O)SO[C@H]2CCCOCC[C@H]21:

{"conformer": "1", "shape": "C1-C2-O3-C4 -2°; C2-O3-C4-C5 -177°; O3-C4-C5-C6 -62°; C4-C5-C6-N7 65°; C5-C6-N7-H24 -174°", "relative_energy_kj_per_mol": 0.0}
{"conformer": "2", "shape": "C1-C2-O3-C4 1°; C2-O3-C4-C5 -179°; O3-C4-C5-C6 175°; C4-C5-C6-N7 153°; C5-C6-N7-H24 176°", "relative_energy_kj_per_mol": 3.3}
{"conformer": "3", "shape": "C1-C2-O3-C4 -174°; C2-O3-C4-C5 -164°; O3-C4-C5-C6 173°; C4-C5-C6-N7 152°; C5-C6-N7-H24 1°", "relative_energy_kj_per_mol": 10.8}
{"conformer": "4", "shape": "C1-C2-O3-C4 1°; C2-O3-C4-C5 180°; O3-C4-C5-C6 176°; C4-C5-C6-N7 66°; C5-C6-N7-H24 12°", "relative_energy_kj_per_mol": 13.1}
{"conformer": "5", "shape": "C1-C2-O3-C4 -1°; C2-O3-C4-C5 -180°; O3-C4-C5-C6 64°; C4-C5-C6-N7 78°; C5-C6-N7-H24 176°", "relative_energy_kj_per_mol": 15.0}